Enthalpies of isomers of C16H22N6S, calculated (gas phase, 298.15 K, machine-learned potential, ±1.4 kJ/mol):

| isomer | relative enthalpy (kJ/mol) |
| --- | --- |
| C[C@H](c1ccc(CSc2nn[nH]n2)nc1)[C@@H]1CC[C@H]2CCN[C@H]21 | 0.0 |
| C[C@H](c1ccc(CSc2nn[nH]n2)nc1)[C@H]1CC[C@H]2CCN[C@H]21 | 23.1 |
| C[C@H](c1ccc(CSc2nn[nH]n2)nc1)[C@H]1CC[C@@H]2CCN[C@@H]21 | 24.1 |
| C[C@H](c1ccc(CSc2nn[nH]n2)nc1)[C@H]1CC[C@H]2CCN[C@@H]21 | 64.2 |